Computed electron affinities of radicals (isolated molecules, 298.15 K, machine-learned potential, ±1.8 kJ/mol):

radical	anion	electron affinity (kJ/mol)
C=C(C)C=C[NH]	C=C(C)C=C[NH-]	136.1
C=C(C)C=CC([O])=O	C=C(C)C=CC(=O)[O-]	334.7